## Computed enthalpies of isomers (gas phase, 298.15 K, machine-learned potential, ±0.3 kcal/mol)

### C17H28N2O5

isomer	relative enthalpy (kcal/mol)
O=C(N[C@]1(CCO)CCCC[C@@H]([N+](=O)[O-])C1)[C@H]1CC[C@H]2CC[C@@H]2O1	8.2
O=C(N[C@]1(CCO)CCCC[C@H]([N+](=O)[O-])C1)[C@@H]1CC[C@@H]2CC[C@@H]2O1	2.5
O=C(N[C@]1(CCO)CCCC[C@H]([N+](=O)[O-])C1)[C@H]1CC[C@H]2CC[C@H]2O1	0.9
O=C(N[C@]1(CCO)CCCC[C@H]([N+](=O)[O-])C1)[C@@H]1CC[C@H]2CC[C@H]2O1	0.0

### C11H20O

isomer	relative enthalpy (kcal/mol)
CC(C)(C)[C@H]1C[C@H](C2CC2)CO1	0.0
CC(C)(C)[C@H]1C[C@@H](C2CC2)CO1	0.0